## Vibrations, computed (gas phase, harmonic)

### O=[N+]([O-])c1nc2ccc(Cl)cc2[nH]1, C7H4ClN3O2

Vibrational wavenumbers, cm⁻¹: 64, 80, 144, 169, 263, 269, 317, 350, 418, 432, 456, 524, 580, 612, 631, 636, 716, 762, 774, 806, 833, 860, 864, 941, 973, 1008, 1085, 1142, 1165, 1244, 1299, 1300, 1350, 1376, 1444, 1482, 1523, 1567, 1614, 1620, 1671, 3211, 3219, 3225, 3662
Zero-point energy: 3.018 eV
Entropy at 298.15 K (vibrations below 60 cm^-1 counted as 60): 416.0 J/(mol K)
Rotational constants (GHz): 2.537, 0.332, 0.294

### O=C(CCO)NCOc1ccccc1, C10H13NO3

Vibrational wavenumbers, cm⁻¹: 26, 43, 68, 103, 113, 148, 186, 223, 250, 316, 326, 364, 415, 422, 458, 511, 521, 549, 613, 624, 628, 710, 753, 773, 794, 854, 883, 894, 924, 969, 990, 1003, 1015, 1040, 1047, 1059, 1079, 1102, 1120, 1159, 1171, 1186, 1201, 1228, 1251, 1290, 1306, 1334, 1360, 1366, 1402, 1407, 1427, 1484, 1491, 1512, 1527, 1534, 1557, 1637, 1649, 1752, 3043, 3063, 3090, 3107, 3130, 3147, 3186, 3193, 3205, 3209, 3215, 3621, 3794
Zero-point energy: 6.085 eV
Entropy at 298.15 K (vibrations below 60 cm^-1 counted as 60): 475.9 J/(mol K)
Rotational constants (GHz): 1.018, 0.566, 0.466

### COCc1ccc(C(=O)OC)o1, C8H10O4

Vibrational wavenumbers, cm⁻¹: 24, 51, 76, 103, 128, 144, 155, 215, 241, 272, 335, 349, 402, 474, 512, 618, 650, 767, 780, 809, 827, 893, 937, 951, 980, 993, 1040, 1044, 1143, 1180, 1184, 1186, 1212, 1227, 1242, 1264, 1323, 1346, 1394, 1427, 1479, 1479, 1490, 1496, 1501, 1509, 1515, 1565, 1632, 1795, 3009, 3018, 3067, 3073, 3124, 3149, 3151, 3182, 3263, 3279
Zero-point energy: 4.753 eV
Entropy at 298.15 K (vibrations below 60 cm^-1 counted as 60): 459.8 J/(mol K)
Rotational constants (GHz): 2.276, 0.470, 0.418

### C/N=C(\CBr)C(C)=O, C5H8BrNO

Vibrational wavenumbers, cm⁻¹: 45, 52, 66, 121, 126, 214, 247, 334, 393, 451, 503, 579, 587, 720, 751, 884, 974, 1018, 1039, 1092, 1119, 1153, 1192, 1246, 1342, 1405, 1430, 1465, 1470, 1474, 1498, 1520, 1691, 1754, 3024, 3061, 3093, 3125, 3136, 3145, 3172, 3202
Zero-point energy: 3.404 eV
Entropy at 298.15 K (vibrations below 60 cm^-1 counted as 60): 420.2 J/(mol K)
Rotational constants (GHz): 1.909, 0.913, 0.687

### C=C[C@@H](S/C=C/CCl)C(=C)C, C9H13ClS

Vibrational wavenumbers, cm⁻¹: 25, 29, 67, 68, 84, 106, 155, 178, 196, 235, 254, 289, 360, 371, 425, 450, 498, 524, 646, 703, 708, 787, 800, 848, 865, 919, 942, 946, 954, 976, 1006, 1018, 1038, 1071, 1098, 1156, 1178, 1212, 1268, 1293, 1298, 1314, 1319, 1323, 1412, 1451, 1465, 1489, 1490, 1506, 1663, 1689, 1694, 3037, 3076, 3089, 3102, 3132, 3140, 3145, 3147, 3150, 3163, 3176, 3230, 3242
Zero-point energy: 5.312 eV
Entropy at 298.15 K (vibrations below 60 cm^-1 counted as 60): 496.1 J/(mol K)
Rotational constants (GHz): 1.400, 0.330, 0.310

### C[S@@](=O)C(=S)COC(F)(F)F, C4H5F3O2S2

Vibrational wavenumbers, cm⁻¹: 28, 40, 56, 70, 169, 192, 196, 230, 270, 296, 339, 370, 444, 459, 501, 610, 620, 671, 684, 693, 855, 922, 952, 956, 995, 1113, 1134, 1192, 1229, 1272, 1315, 1325, 1331, 1409, 1454, 1464, 1469, 3050, 3067, 3116, 3159, 3172
Zero-point energy: 2.659 eV
Entropy at 298.15 K (vibrations below 60 cm^-1 counted as 60): 459.5 J/(mol K)
Rotational constants (GHz): 1.454, 0.493, 0.434